Computed interaction energies (gas phase, molecules kept rigid in the shapes that they have in contact, zero with the same shapes far apart, machine-learned potential, ±0.1 kcal/mol)

**COC and CSSC, C···S**

distance (Å): energy (kcal/mol)
3.59: -2.3
3.79: -3.8
3.99: -4.2
4.19: -3.9
4.39: -3.5
4.69: -2.7
4.99: -2.1
5.49: -1.3
5.99: -0.8
6.99: -0.4
7.99: -0.2
9.99: -0.1

**CC#CC(N)=O and CCl, H···Cl**

2.08: -2.3
2.28: -5.4
2.48: -6.0
2.68: -5.7
2.88: -4.9
3.18: -3.8
3.48: -2.9
3.98: -1.8
4.48: -1.2
5.48: -0.6
6.48: -0.3
8.48: -0.1

**C=NCSC and c1cnc[nH]1, N···H**

1.57: -4.4
1.77: -8.5
1.97: -9.4
2.17: -8.9
2.37: -7.9
2.67: -6.1
2.97: -4.6
3.47: -2.8
3.97: -1.8
4.97: -0.8
5.97: -0.4
7.97: -0.1

**CO[SiH2]CC#N and c1cc[nH]c1, Si···C**

3.52: -4.0
3.72: -6.7
3.92: -7.3
4.12: -7.0
4.32: -6.2
4.62: -5.0
4.92: -3.9
5.42: -2.5
5.92: -1.7
6.92: -0.8
7.92: -0.4
9.92: -0.2

**CC#CP(C)C and CSC, P···S**

4.23: -2.8
4.43: -4.3
4.63: -4.7
4.83: -4.4
5.03: -3.9
5.33: -3.1
5.63: -2.3
6.13: -1.3
6.63: -0.8
7.63: -0.3
8.63: -0.1
10.63: 0.0

**C#CC/C=C/S and C#C, S···C**

3.65: -2.4
3.85: -3.1
4.05: -3.3
4.25: -3.2
4.45: -2.9
4.75: -2.4
5.05: -1.9
5.55: -1.2
6.05: -0.7
7.05: -0.1
8.05: 0.0
10.05: 0.0